Heats of reaction (calculated, isolated molecules, 298.15 K, from a machine-learned potential, ±1 kcal/mol)

{"reaction": "N#Cc1cnnc(C=CC2CCc3n[nH]nc3C2)n1 + water (O) → N#Cc1cnnc(CC(O)C2CCc3n[nH]nc3C2)n1", "type": "addition of water to the C=C bond", "delta_h_kcal_per_mol": -9.0}
{"reaction": "N#Cc1cnnc(C=CC2CCc3n[nH]nc3C2)n1 + hydrogen bromide (Br) → N#Cc1cnnc(C(Br)CC2CCc3n[nH]nc3C2)n1", "type": "addition of hydrogen bromide to the C=C bond", "delta_h_kcal_per_mol": -12.0}
{"reaction": "N#Cc1cnnc(C=O)c1 + nitric acid (O[N+](=O)[O-]) → N#Cc1cnnc(C=O)c1[N+](=O)[O-] + water (O)", "type": "nitration of the aromatic ring with nitric acid", "delta_h_kcal_per_mol": -14.8}
{"reaction": "N#Cc1cnnc(C=O)c1 + water (O) → N#Cc1cnnc(C(O)O)c1", "type": "hydration of the carbonyl group", "delta_h_kcal_per_mol": -7.0}
{"reaction": "N#Cc1cnnc(NS(=O)(=O)c2nnns2)c1 + nitric acid (O[N+](=O)[O-]) → N#Cc1cc(NS(=O)(=O)c2nnns2)nnc1[N+](=O)[O-] + water (O)", "type": "nitration of the aromatic ring with nitric acid", "delta_h_kcal_per_mol": -18.9}
{"reaction": "N#Cc1cnnc(NS(=O)(=O)c2nnns2)c1 + water (O) → NC(=O)c1cnnc(NS(=O)(=O)c2nnns2)c1", "type": "addition of water to the C≡N bond", "delta_h_kcal_per_mol": -21.7}